# Computed bonds broken and formed (gas phase, 298.15 K, bond dissociation enthalpies in kJ/mol, ±2 kJ/mol)

C=CC1CC1c1ccncc1 + ClCl → C=CC1CC1c1ccnc(Cl)c1 + Cl; broken C-H in C=CC1CC1c1ccncc1 450.4, Cl-Cl in ClCl 242.0; formed C-Cl in C=CC1CC1c1ccnc(Cl)c1 391.4, H-Cl in Cl 431.1; ΔH 692.4 - 822.5 = -130.1 kJ/mol

COCCO + N → NCO + COC; broken C-C in COCCO 355.8, N-H in N 448.6; formed C-N in NCO 368.7, C-H in COC 402.0; ΔH 804.4 - 770.7 = 33.7 kJ/mol